**Calculated acidities (gas phase, 298.15 K, ±1.9 kJ/mol)**

C=CC=CC=CB(O)O

{"ion_formed": "C=CC=CC=CB([O-])O", "atom": "O", "deprotonation_enthalpy_kj_per_mol": 1480}

CSC(C)(C)CO

{"ion_formed": "CSC(C)(C)C[O-]", "atom": "O", "deprotonation_enthalpy_kj_per_mol": 1547}